Reaction enthalpies from bond strengths (computed, gas phase, 298.15 K, bond dissociation enthalpies in kJ/mol, machine-learned potential, ±1.9 kJ/mol)

N#Cc1cscn1 + F -> Fc1cscn1 + C#N; broken C-C in N#Cc1cscn1 556, F-H in F 570; formed C-F in Fc1cscn1 532, C-H in C#N 528; ΔH 1126 - 1060 = 66 kJ/mol